Proton affinities (computed, isolated molecules, 298.15 K, ±1.9 kJ/mol)

C=CCOCOCS:

ion formed,atom,proton affinity (kJ/mol)
C=CC[OH+]COCS,O,839.5
C=CCOCOC[SH2+],S,810.4
C=CCOC[OH+]CS,O,804.7

CC#CCOCOC:

ion formed,atom,proton affinity (kJ/mol)
CC#CCOC[OH+]C,O,844.1
CC#CC[OH+]COC,O,822.8

CCCOCOCF:

ion formed,atom,proton affinity (kJ/mol)
CCC[OH+]COCF,O,819.6